Geometry, calculated (gas phase, Å, at the energy minimum)

18
C4H10N2O2
N 0.36 -2.31 0.36
H 1.16 -2.06 0.93
H -1.66 -1.84 0.29
H 1.18 1.73 -1.16
H -0.85 -1.19 1.72
C 0.33 0.72 0.54
H 1.69 2.25 1.37
O 0.85 0.52 1.63
H -0.23 -0.72 -2.02
O 1.54 2.78 0.57
H 0.11 -3.26 0.59
C -0.74 -1.41 0.66
C 0.69 1.99 -0.22
H -0.85 0.92 -1.80
H -1.92 -0.45 -1.55
H -0.22 2.55 -0.46
N -0.55 -0.14 -0.02
C -0.90 -0.09 -1.43

Structure: CN(CN)C(=O)CO

23
C5H12N2O3S
S 0.93 -1.64 -1.10
O 1.50 -0.35 -1.37
H -1.41 2.71 1.50
N 0.02 2.31 -1.22
H 1.45 -3.39 0.37
C -0.59 -0.37 0.78
H 0.26 3.07 -0.61
H 0.82 1.71 -1.34
H 0.22 2.10 1.86
H 1.87 -1.78 1.05
C -1.11 1.56 -0.75
H -1.96 2.23 -0.66
C -0.82 1.82 1.70
N -0.95 0.92 0.56
H -1.31 -1.10 -1.19
C 1.88 -2.41 0.16
H -1.36 0.81 -1.48
H -1.17 1.32 2.60
H 2.88 -2.51 -0.25
H -1.00 -2.32 0.05
O -0.20 -0.77 1.87
C -0.67 -1.37 -0.36
O 0.74 -2.57 -2.18

Structure: CN(CN)C(=O)CS(C)(=O)=O

28
C8H17NO2
N 1.93 0.32 -0.84
H -0.50 0.77 2.36
O 0.58 1.62 0.38
H -2.60 0.48 -0.74
C -0.19 -0.63 -0.05
H 0.37 -1.50 0.30
C -1.43 -0.44 0.83
H 1.64 -0.53 -2.76
H 3.70 1.17 -1.48
H -3.24 0.74 0.88
H 1.49 2.84 -1.27
H -3.11 -1.69 1.38
C -2.32 0.68 0.29
H -1.61 -2.59 1.15
C 2.10 -0.76 -1.79
H 3.16 -0.93 -1.95
C 0.78 0.53 -0.14
H -0.51 -0.87 -1.07
C -2.21 -1.76 0.77
H -0.41 -0.97 2.67
C -1.04 -0.17 2.28
H -1.93 -0.11 2.90
H -2.52 -1.99 -0.25
O 2.22 2.49 -1.79
C 2.78 1.49 -0.99
H 3.00 1.87 0.01
H 1.67 -1.68 -1.41
H -1.81 1.64 0.34

Structure: CN(CO)C(=O)CC(C)(C)C

21
C5H12N2O2
H -1.35 1.20 1.55
H 0.45 -0.30 1.86
H 0.14 -3.97 -0.06
O 1.17 2.38 -1.59
H 1.66 -2.14 0.70
N -0.45 1.17 -0.34
H 0.13 -2.65 -1.02
C 0.59 -2.23 0.91
H -1.81 2.51 0.47
H 1.71 1.59 -1.71
C -0.15 1.92 -1.54
H -0.37 1.29 -2.40
H -1.08 -0.93 1.25
C 0.18 -0.04 -0.24
C -0.98 1.89 0.80
H -0.79 2.80 -1.55
H 0.47 -2.74 1.87
O 0.88 -0.45 -1.16
C -0.02 -0.84 1.03
N -0.14 -3.00 -0.10
H -0.22 2.53 1.26

Structure: CN(CO)C(=O)CCN

17
C4H9NO3
O 2.50 -1.19 1.31
O -0.74 2.41 -0.37
C -1.55 -0.71 0.03
C -0.70 1.28 -1.19
O 1.68 0.79 -0.17
H -1.68 1.18 -1.65
H 0.94 -2.16 0.40
H 0.06 1.39 -1.96
H 2.84 -0.37 0.91
N -0.43 0.06 -0.46
H 0.16 2.58 -0.10
H 0.51 -1.21 1.83
C 0.82 -0.05 0.06
H -1.22 -1.68 0.39
H -2.26 -0.88 -0.78
C 1.15 -1.24 0.94
H -2.07 -0.20 0.84

Structure: CN(CO)C(=O)CO